## Computed bond strengths (isolated molecules, 298.15 K, some bonds left out, ±3 kJ/mol)

### O=C(OCS(=O)(=O)Nc1ccc2ccccc2c1)c1cnon1

bond	radicals formed	bond dissociation enthalpy (kJ/mol)
C-O	O=[C]c1cnon1 + [O]CS(=O)(=O)Nc1ccc2ccccc2c1	426.5
C-O	[O]C(=O)c1cnon1 + [CH2]S(=O)(=O)Nc1ccc2ccccc2c1	385.4
N-S	O=C(OC[S](=O)=O)c1cnon1 + [NH]c1ccc2ccccc2c1	269.5
C-N	[NH]S(=O)(=O)COC(=O)c1cnon1 + [c]1ccc2ccccc2c1	456.2
C-C	O=[C]OCS(=O)(=O)Nc1ccc2ccccc2c1 + [c]1cnon1	473.6
C-H	O=C(O[CH]S(=O)(=O)Nc1ccc2ccccc2c1)c1cnon1 + [H]	417.5
N-H	O=C(OCS(=O)(=O)[N]c1ccc2ccccc2c1)c1cnon1 + [H]	387.9
C-H	O=C(OCS(=O)(=O)Nc1[c]cc2ccccc2c1)c1cnon1 + [H]	478.9
C-H	O=C(OCS(=O)(=O)Nc1c[c]c2ccccc2c1)c1cnon1 + [H]	474.0
C-H	O=C(OCS(=O)(=O)Nc1ccc2[c]cccc2c1)c1cnon1 + [H]	474.8
C-H	O=C(OCS(=O)(=O)Nc1ccc2c[c]ccc2c1)c1cnon1 + [H]	473.5
C-H	O=C(OCS(=O)(=O)Nc1ccc2cc[c]cc2c1)c1cnon1 + [H]	473.1
C-H	O=C(OCS(=O)(=O)Nc1ccc2ccc[c]c2c1)c1cnon1 + [H]	475.8
C-H	O=C(OCS(=O)(=O)Nc1[c]c2ccccc2cc1)c1cnon1 + [H]	479.1
C-H	O=C(OCS(=O)(=O)Nc1ccc2ccccc2c1)c1[c]non1 + [H]	506.5

### O=C(OCS(=O)(=O)c1ccccc1CC(O)O)c1n[nH]cc1NO

bond	radicals formed	bond dissociation enthalpy (kJ/mol)
C-O	O=[C]c1n[nH]cc1NO + [O]CS(=O)(=O)c1ccccc1CC(O)O	425.8
C-S	[CH2]OC(=O)c1n[nH]cc1NO + O=[S](=O)c1ccccc1CC(O)O	286.7
C-S	O=C(OC[S](=O)=O)c1n[nH]cc1NO + OC(O)Cc1[c]cccc1	353.3
C-C	O=C(OCS(=O)(=O)c1[c]cccc1)c1n[nH]cc1NO + [CH2]C(O)O	452.5
C-C	[CH2]c1ccccc1S(=O)(=O)COC(=O)c1n[nH]cc1NO + O[CH]O	344.0
C-O	O=C(OCS(=O)(=O)c1ccccc1C[CH]O)c1n[nH]cc1NO + [OH]	413.1
C-C	O=[C]OCS(=O)(=O)c1ccccc1CC(O)O + ONc1[c]n[nH]c1	495.6
C-N	O=C(OCS(=O)(=O)c1ccccc1CC(O)O)c1[c]c[nH]n1 + [NH]O	387.7
N-O	[NH]c1c[nH]nc1C(=O)OCS(=O)(=O)c1ccccc1CC(O)O + [OH]	210.1
C-H	O=C(O[CH]S(=O)(=O)c1ccccc1CC(O)O)c1n[nH]cc1NO + [H]	413.9
C-H	O=C(OCS(=O)(=O)c1[c]cccc1CC(O)O)c1n[nH]cc1NO + [H]	478.0
C-H	O=C(OCS(=O)(=O)c1c[c]ccc1CC(O)O)c1n[nH]cc1NO + [H]	475.1
C-H	O=C(OCS(=O)(=O)c1cc[c]cc1CC(O)O)c1n[nH]cc1NO + [H]	472.0
C-H	O=C(OCS(=O)(=O)c1ccc[c]c1CC(O)O)c1n[nH]cc1NO + [H]	472.3
C-H	O=C(OCS(=O)(=O)c1ccccc1[CH]C(O)O)c1n[nH]cc1NO + [H]	382.8
C-H	O=C(OCS(=O)(=O)c1ccccc1C[C](O)O)c1n[nH]cc1NO + [H]	394.6
O-H	[O]C(O)Cc1ccccc1S(=O)(=O)COC(=O)c1n[nH]cc1NO + [H]	448.5
N-H	O=C(OCS(=O)(=O)c1ccccc1CC(O)O)C1=N[N]C=C1NO + [H]	400.0
C-H	O=C(OCS(=O)(=O)c1ccccc1CC(O)O)c1n[nH][c]c1NO + [H]	487.5
N-H	O=C(OCS(=O)(=O)c1ccccc1CC(O)O)c1n[nH]cc1[N]O + [H]	329.1
O-H	[O]Nc1c[nH]nc1C(=O)OCS(=O)(=O)c1ccccc1CC(O)O + [H]	302.0

### O=C(Oc1c(CNc2ccco2)c[nH]c1Cl)c1cccnn1

bond	radicals formed	bond dissociation enthalpy (kJ/mol)
C-O	O=[C]c1cccnn1 + [O]c1c(CNc2ccco2)c[nH]c1Cl	290.3
C-O	[O]C(=O)c1cccnn1 + Clc1[c]c(CNc2ccco2)c[nH]1	450.4
C-C	O=C(Oc1[c]c[nH]c1Cl)c1cccnn1 + [CH2]Nc1ccco1	438.7
C-N	[CH2]c1c[nH]c(Cl)c1OC(=O)c1cccnn1 + [NH]c1ccco1	218.3
C-N	[NH]Cc1c[nH]c(Cl)c1OC(=O)c1cccnn1 + [c]1ccco1	458.3
C-Cl	O=C(Oc1[c][nH]cc1CNc1ccco1)c1cccnn1 + [Cl]	428.1
C-C	O=[C]Oc1c(CNc2ccco2)c[nH]c1Cl + [c]1cccnn1	427.2
C-H	O=C(Oc1c([CH]Nc2ccco2)c[nH]c1Cl)c1cccnn1 + [H]	358.3
N-H	O=C(Oc1c(C[N]c2ccco2)c[nH]c1Cl)c1cccnn1 + [H]	326.4
C-H	O=C(Oc1c(CNc2[c]cco2)c[nH]c1Cl)c1cccnn1 + [H]	502.4
C-H	O=C(Oc1c(CNc2c[c]co2)c[nH]c1Cl)c1cccnn1 + [H]	499.3
C-H	O=C(Oc1c(CNc2cc[c]o2)c[nH]c1Cl)c1cccnn1 + [H]	503.3
C-H	O=C(Oc1c(CNc2ccco2)[c][nH]c1Cl)c1cccnn1 + [H]	498.7
N-H	O=C(OC1=C(Cl)[N]C=C1CNc1ccco1)c1cccnn1 + [H]	365.4
C-H	O=C(Oc1c(CNc2ccco2)c[nH]c1Cl)c1[c]ccnn1 + [H]	474.7
C-H	O=C(Oc1c(CNc2ccco2)c[nH]c1Cl)c1c[c]cnn1 + [H]	468.7
C-H	O=C(Oc1c(CNc2ccco2)c[nH]c1Cl)c1cc[c]nn1 + [H]	457.6